# Conformers (computed, gas phase, atoms numbered as in the SMILES, hydrogens last, ±0.4 kJ/mol)

## CC/C(CF)=N/C

conformer,shape,relative energy (kJ/mol)
1,C1-C2-C3-C4 180°; C2-C3-C4-F5 -1°,0.00
2,C1-C2-C3-C4 72°; C2-C3-C4-F5 10°,1.96
3,C1-C2-C3-C4 -177°; C2-C3-C4-F5 -123°,4.53
4,C1-C2-C3-C4 -72°; C2-C3-C4-F5 119°,6.52

## CC/C=C/[C@@H]1C[C@@H]1[S@@](C)=O

conformer,shape,relative energy (kJ/mol)
1,C1-C2-C3-C4 118°; C3-C4-C5-C6 -150°; C6-C7-S8-C9 -140°,0.00
2,C1-C2-C3-C4 0°; C3-C4-C5-C6 -149°; C6-C7-S8-C9 -140°,0.05
3,C1-C2-C3-C4 -118°; C3-C4-C5-C6 -150°; C6-C7-S8-C9 -140°,0.15
4,C1-C2-C3-C4 -116°; C3-C4-C5-C6 -26°; C6-C7-S8-C9 97°,5.43
5,C1-C2-C3-C4 120°; C3-C4-C5-C6 -27°; C6-C7-S8-C9 96°,6.23

## CC/C=C/[C@@H]1C[C@@H]1[S@](C)=O

conformer,shape,relative energy (kJ/mol)
1,C1-C2-C3-C4 118°; C3-C4-C5-C6 -154°; C6-C7-S8-C9 -153°,0.00
2,C1-C2-C3-C4 -118°; C3-C4-C5-C6 -153°; C6-C7-S8-C9 -153°,0.21
3,C1-C2-C3-C4 1°; C3-C4-C5-C6 -154°; C6-C7-S8-C9 -153°,0.27
4,C1-C2-C3-C4 -117°; C3-C4-C5-C6 -23°; C6-C7-S8-C9 -156°,5.99

## CC/C=C/[C@@H]1C[C@H]1[S@@](C)=O

conformer,shape,relative energy (kJ/mol)
1,C1-C2-C3-C4 -120°; C3-C4-C5-C6 -24°; C6-C7-S8-C9 -78°,0.00
2,C1-C2-C3-C4 119°; C3-C4-C5-C6 -22°; C6-C7-S8-C9 -79°,0.03
3,C1-C2-C3-C4 118°; C3-C4-C5-C6 95°; C6-C7-S8-C9 -80°,0.93
4,C1-C2-C3-C4 -119°; C3-C4-C5-C6 94°; C6-C7-S8-C9 -78°,1.03
5,C1-C2-C3-C4 2°; C3-C4-C5-C6 22°; C6-C7-S8-C9 -79°,4.14

## CCO[C@@H]1CC[C@@H](Oc2cc(CO)cs2)[C@@H](C=O)C1

conformer,shape,relative energy (kJ/mol)
1,C1-C2-O3-C4 173°; C2-O3-C4-C5 -165°; C6-C7-O8-C9 175°; C7-O8-C9-C10 48°; C10-C11-C12-O13 -61°; O3 on C4 axial; O8 on C7 axial; C17 on C16 equatorial,0.00
2,C1-C2-O3-C4 176°; C2-O3-C4-C5 -162°; C6-C7-O8-C9 -163°; C7-O8-C9-C10 8°; C10-C11-C12-O13 57°; O3 on C4 equatorial; O8 on C7 equatorial; C17 on C16 axial,7.96
3,C1-C2-O3-C4 171°; C2-O3-C4-C5 -167°; C6-C7-O8-C9 -67°; C7-O8-C9-C10 138°; C10-C11-C12-O13 56°; O3 on C4 axial; O8 on C7 axial; C17 on C16 equatorial,12.55
4,C1-C2-O3-C4 172°; C2-O3-C4-C5 -167°; C6-C7-O8-C9 -149°; C7-O8-C9-C10 1°; C10-C11-C12-O13 76°; O3 on C4 axial; O8 on C7 axial; C17 on C16 equatorial,13.77
5,C1-C2-O3-C4 174°; C2-O3-C4-C5 -163°; C6-C7-O8-C9 -69°; C7-O8-C9-C10 142°; C10-C11-C12-O13 53°; O3 on C4 equatorial; O8 on C7 equatorial; C17 on C16 axial,15.49

## C[C@@H](CS)OC(=O)Cc1ccc(C#N)cc1

conformer,shape,relative energy (kJ/mol)
1,C1-C2-C3-S4 62°; C2-C3-S4-H23 63°; C1-C2-O5-C6 85°; C2-O5-C6-O7 0°; O5-C6-C8-C9 -24°,0.00
2,C1-C2-C3-S4 -178°; C2-C3-S4-H23 73°; C1-C2-O5-C6 84°; C2-O5-C6-O7 1°; O5-C6-C8-C9 76°,0.02
3,C1-C2-C3-S4 -67°; C2-C3-S4-H23 -68°; C1-C2-O5-C6 80°; C2-O5-C6-O7 5°; O5-C6-C8-C9 80°,0.13
4,C1-C2-C3-S4 -67°; C2-C3-S4-H23 74°; C1-C2-O5-C6 80°; C2-O5-C6-O7 4°; O5-C6-C8-C9 85°,0.24
5,C1-C2-C3-S4 -177°; C2-C3-S4-H23 -65°; C1-C2-O5-C6 83°; C2-O5-C6-O7 0°; O5-C6-C8-C9 -164°,0.28